Calculated bond dissociation enthalpies (isolated molecules, 298.15 K, from a machine-learned potential, ±2 kJ/mol)

**CC(C)CC(=O)C=CCC(N)=O**

bond	radicals formed	bond dissociation enthalpy (kJ/mol)
C-C	[CH3] + C[CH]CC(=O)C=CCC(N)=O	370.1
C-C	C[CH]C + [CH2]C(=O)C=CCC(N)=O	343.7
C-C	[CH2]C(C)C + NC(=O)CC=C[C]=O	360.2
C-C	CC(C)C[C]=O + [CH]=CCC(N)=O	411.7
C-C	[CH]=CC(=O)CC(C)C + [CH2]C(N)=O	415.9
C-C	[CH2]C=CC(=O)CC(C)C + N[C]=O	298.8
C-N	CC(C)CC(=O)C=CC[C]=O + [NH2]	422.6
C-H	[CH2]C(C)CC(=O)C=CCC(N)=O + [H]	427.2
C-H	C[C](C)CC(=O)C=CCC(N)=O + [H]	404.1
C-H	CC(C)[CH]C(=O)C=CCC(N)=O + [H]	381.2
C-H	CC(C)CC(=O)[C]=CCC(N)=O + [H]	454.4
C-H	CC(C)CC(=O)C=[C]CC(N)=O + [H]	448.2
C-H	CC(C)CC(=O)C=C[CH]C(N)=O + [H]	344.4
N-H	CC(C)CC(=O)C=CCC([NH])=O + [H]	478.0

**C#CCCNC(=O)C(N)OC(F)(F)F**

bond	radicals formed	bond dissociation enthalpy (kJ/mol)
C-C	[C]#C + [CH2]CNC(=O)C(N)OC(F)(F)F	530.7
C-C	C#C[CH2] + [CH2]NC(=O)C(N)OC(F)(F)F	306.9
C-N	C#CC[CH2] + [NH]C(=O)C(N)OC(F)(F)F	423.7
C-N	C#CCC[NH] + NC([C]=O)OC(F)(F)F	421.6
C-C	C#CCCN[C]=O + N[CH]OC(F)(F)F	355.1
C-N	C#CCCNC(=O)[CH]OC(F)(F)F + [NH2]	355.9
C-O	C#CCCNC(=O)[CH]N + [O]C(F)(F)F	366.0
C-O	C#CCCNC(=O)C(N)[O] + F[C](F)F	422.3
C-F	C#CCCNC(=O)C(N)O[C](F)F + [F]	535.0
C-H	[C]#CCCNC(=O)C(N)OC(F)(F)F + [H]	556.8
C-H	C#C[CH]CNC(=O)C(N)OC(F)(F)F + [H]	379.4
C-H	C#CC[CH]NC(=O)C(N)OC(F)(F)F + [H]	393.7
N-H	C#CCC[N]C(=O)C(N)OC(F)(F)F + [H]	463.7
C-H	C#CCCNC(=O)[C](N)OC(F)(F)F + [H]	384.6
N-H	C#CCCNC(=O)C([NH])OC(F)(F)F + [H]	428.2

**NCc1ncccc1Cc1ccccc1**

bond	radicals formed	bond dissociation enthalpy (kJ/mol)
C-N	[NH2] + [CH2]c1ncccc1Cc1ccccc1	315.2
C-C	[CH2]N + [c]1ncccc1Cc1ccccc1	385.3
C-C	NCc1[c]cccn1 + [CH2]c1ccccc1	382.8
C-C	[CH2]c1cccnc1CN + [c]1ccccc1	383.0
N-H	[NH]Cc1ncccc1Cc1ccccc1 + [H]	418.3
C-H	N[CH]c1ncccc1Cc1ccccc1 + [H]	319.4
C-H	NCc1n[c]ccc1Cc1ccccc1 + [H]	448.8
C-H	NCc1nc[c]cc1Cc1ccccc1 + [H]	473.7
C-H	NCc1ncc[c]c1Cc1ccccc1 + [H]	467.1
C-H	NCc1ncccc1[CH]c1ccccc1 + [H]	352.8
C-H	NCc1ncccc1Cc1[c]cccc1 + [H]	471.6
C-H	NCc1ncccc1Cc1c[c]ccc1 + [H]	471.7
C-H	NCc1ncccc1Cc1cc[c]cc1 + [H]	473.1